Bond dissociation enthalpy by substituent (computed, gas phase, 298.15 K, machine-learned potential, ±0.5 kcal/mol)

| substituent | molecule | product | bond dissociation enthalpy (kcal/mol) |
| --- | --- | --- | --- |
| methylthio | CSCNC(=O)NCCN | CSC[N]C(=O)NCCN + [H] | 101.8 |
| vinyl | C=CCNC(=O)NCCN | C=CC[N]C(=O)NCCN + [H] | 102.3 |
| carboxy | NCCNC(=O)NCC(=O)O | NCCNC(=O)[N]CC(=O)O + [H] | 103.7 |
| acetyl | CC(=O)CNC(=O)NCCN | CC(=O)C[N]C(=O)NCCN + [H] | 103.8 |
| methoxy | COCNC(=O)NCCN | COC[N]C(=O)NCCN + [H] | 104.1 |
| fluoro | NCCNC(=O)NCF | NCCNC(=O)[N]CF + [H] | 104.3 |
| acetoxy | CC(=O)OCNC(=O)NCCN | CC(=O)OC[N]C(=O)NCCN + [H] | 104.8 |
| methylsulfonyl | CS(=O)(=O)CNC(=O)NCCN | CS(=O)(=O)C[N]C(=O)NCCN + [H] | 108.5 |

| substituent | molecule | product | bond dissociation enthalpy (kcal/mol) |
| --- | --- | --- | --- |
| 2-thienyl | c1ccc(OCSSCc2cccs2)cc1 | [S]SCOc1ccccc1 + [CH2]c1cccs1 | 49.2 |
| 4-chlorophenyl | Clc1ccc(CSSCOc2ccccc2)cc1 | [CH2]c1ccc(Cl)cc1 + [S]SCOc1ccccc1 | 52.1 |
| phenoxy | c1ccc(OCSSCOc2ccccc2)cc1 | [CH2]Oc1ccccc1 + [S]SCOc1ccccc1 | 58.8 |
| trimethylsilyl | C[Si](C)(C)CSSCOc1ccccc1 | [CH2][Si](C)(C)C + [S]SCOc1ccccc1 | 61.2 |
| H | CSSCOc1ccccc1 | [CH3] + [S]SCOc1ccccc1 | 61.4 |
| allyl | C=CCCSSCOc1ccccc1 | [CH2]CC=C + [S]SCOc1ccccc1 | 62.6 |
| hydroxymethyl | OCCSSCOc1ccccc1 | [CH2]CO + [S]SCOc1ccccc1 | 63.4 |

| substituent | molecule | product | bond dissociation enthalpy (kcal/mol) |
| --- | --- | --- | --- |
| dimethylamino | C#CCC(N)CN(C)C | C#CC[CH]N + [CH2]N(C)C | 76.2 |
| tert-butyl | C#CCC(N)CC(C)(C)C | C#CC[CH]N + [CH2]C(C)(C)C | 81.8 |
| methyl | C#CCC(N)CC | C#CC[CH]N + [CH2]C | 82.9 |
| chloro | C#CCC(N)CCl | C#CC[CH]N + [CH2]Cl | 82.9 |
| aminomethyl | C#CCC(N)CCN | C#CC[CH]N + [CH2]CN | 83.7 |
| bromo | C#CCC(N)CBr | C#CC[CH]N + [CH2]Br | 84.2 |
| benzyl | C#CCC(N)CCc1ccccc1 | C#CC[CH]N + [CH2]Cc1ccccc1 | 84.5 |
| hydroxymethyl | C#CCC(N)CCO | C#CC[CH]N + [CH2]CO | 85.6 |